Calculated conformers of O[C@H]1CC(C(F)(F)F)(C(F)(F)F)C[C@@]1(Cl)OCc1cnn[nH]1 (isolated molecules, atoms numbered as in the SMILES, hydrogens last, ±0.4 kJ/mol):

conformer: shape, ΔE (kJ/mol)
- 1: H23-O1-C2-C3 -71°; C3-C4-C5-F6 -170°; C3-C4-C9-F10 65°; C13-C14-O16-C17 -63°; C14-O16-C17-C18 -129°, 0.00
- 2: H23-O1-C2-C3 -75°; C3-C4-C5-F6 -52°; C3-C4-C9-F10 69°; C13-C14-O16-C17 -67°; C14-O16-C17-C18 177°; hydrogen bond O1-H···O16 2.18 Å, 0.71
- 3: H23-O1-C2-C3 159°; C3-C4-C5-F6 -171°; C3-C4-C9-F10 -55°; C13-C14-O16-C17 -174°; C14-O16-C17-C18 -124°; hydrogen bond N22-H···O1 2.06 Å, 1.88
- 4: H23-O1-C2-C3 -75°; C3-C4-C5-F6 62°; C3-C4-C9-F10 -172°; C13-C14-O16-C17 -85°; C14-O16-C17-C18 61°; hydrogen bond O1-H···O16 2.17 Å, 5.58